Enthalpies of isomers (calculated, isolated molecules, 298.15 K)

**C8H11F3O2 (±2 kJ/mol)**

| isomer | relative enthalpy (kJ/mol) |
| --- | --- |
| O[C@H](/C=C/OC(F)(F)F)C1CCC1 | 123 |
| C=C(C)C[C@H](CC=O)OC(F)(F)F | 42 |
| OCC[C@H]1CCC=C1OC(F)(F)F | 38 |
| CC(C)C(=O)/C=C\[C@H](O)C(F)(F)F | 28 |
| CC(=O)O[C@H](CC1CC1)C(F)(F)F | 13 |
| CC(=O)O[C@H](CC(F)(F)F)C1CC1 | 0 |

**C9H17NO (±0.9 kJ/mol)**

| isomer | relative enthalpy (kJ/mol) |
| --- | --- |
| CC(C)(C)[C@H]1CC[C@H]1C(N)=O | 13 |
| CC(C)(C)[C@H]1CC[C@@H]1C(N)=O | 0 |